## Isomers of C20H30N2O (calculated, gas phase, 298.15 K, ±1 kcal/mol)

| isomer | relative enthalpy (kcal/mol) |
| --- | --- |
| Cc1cccc(/C=N/O)c1NC[C@H]1CCC[C@@H]2CCCC[C@H]2C1 | 13.3 |
| CN[C@H]1CC[C@H]2[C@H](COc3ccccc3)[C@H]3CNCC[C@H]3[C@H]2C1 | 0.0 |
| CC(C)(CCN(/C=N/O)[C@H]1CCC[C@H]2CC[C@@H]21)c1ccccc1 | 40.4 |